## Electron affinities of radicals, calculated (gas phase, 298.15 K, ±1.9 kJ/mol)

{"radical": "[NH]Nc1cccnc1", "anion": "[NH-]Nc1cccnc1", "electron_affinity_kj_per_mol": 75}
{"radical": "N[N]c1cccnc1", "anion": "N[N-]c1cccnc1", "electron_affinity_kj_per_mol": 134}